**Geometry (calculated, isolated molecules, Å, at the energy minimum)**

17
C5H9NOS
C 0.36 -0.54 -0.63
C -0.42 -0.39 1.83
S -2.27 -0.53 -1.47
N -0.52 1.33 -2.00
H 1.67 -0.44 2.60
H 0.87 1.06 0.77
C 1.01 -0.86 1.86
C -0.68 0.20 -1.41
H 0.80 2.60 -2.33
H 1.30 -0.49 -1.18
H 1.20 -1.89 1.62
H 0.07 -1.59 -0.56
H -1.18 -1.11 1.58
O 0.81 1.79 -1.83
C 0.53 0.03 0.75
H -2.85 0.48 -2.14
H -0.72 0.35 2.56

Structure: O/N=C(/S)CC1CC1

10
C2H4FNOS
H 2.44 1.61 -1.00
F -1.17 -1.03 1.58
C 0.13 -0.02 -0.12
C -1.07 0.09 0.77
H -1.98 0.15 0.18
N 0.90 1.00 -0.15
H -0.96 0.97 1.41
O 1.92 0.81 -1.08
H -0.59 -2.14 -0.49
S 0.38 -1.44 -1.10

Structure: O/N=C(\S)CF

23
C9H8F3NOS
H -1.15 0.46 2.58
O 1.53 2.75 1.71
C -0.62 2.23 1.54
H 0.57 0.84 2.58
H -1.79 -2.40 -1.08
C 1.25 -0.89 -1.03
F 0.02 -1.92 -3.78
C 0.39 -2.58 -2.67
F -0.35 -3.69 -2.62
S -2.31 2.56 1.16
N 0.22 3.18 1.40
C -1.16 -0.92 0.35
H 2.02 3.57 1.64
H 1.87 0.58 0.40
C -0.32 0.82 1.97
C -0.99 -1.75 -0.76
F 1.66 -2.95 -2.85
H 2.19 -0.89 -1.57
H -2.09 -0.94 0.89
H -2.09 3.81 0.74
C 0.22 -1.73 -1.45
C -0.13 -0.09 0.78
C 1.07 -0.07 0.07

Structure: O/N=C(/S)Cc1ccc(C(F)(F)F)cc1

25
C9H10F3NOSi
C 0.06 0.55 1.91
C -0.17 -1.15 0.07
H -2.83 -1.24 3.16
C 1.24 -1.10 -1.88
O -1.99 -0.90 2.85
C 0.48 -0.03 0.58
H 2.69 0.47 -1.95
C 1.89 0.02 -1.39
H -1.14 3.73 1.85
Si -1.85 2.67 1.11
F 2.81 -1.28 -3.62
H -3.30 2.85 1.18
C -1.38 1.02 1.86
C 1.60 -1.67 -3.21
H 0.17 -0.18 2.70
H -1.38 2.70 -0.29
H -0.98 -1.60 0.64
H 2.02 1.42 0.23
C 0.20 -1.69 -1.15
F 0.73 -1.31 -4.17
F 1.61 -3.01 -3.20
C 1.51 0.55 -0.16
H 0.70 1.41 2.14
N -2.38 0.34 2.31
H -0.30 -2.56 -1.54

Structure: O/N=C(/[SiH3])Cc1ccc(C(F)(F)F)cc1